Conformers, computed (isolated molecules, atoms numbered as in the SMILES, hydrogens last, ±0.1 kcal/mol):

O=C(O)[C@@H]1CCC=C1c1ccc(Cl)cc1:

conformer	shape	ΔE (kcal/mol)
1	O1-C2-O3-H16 2°; O1-C2-C4-C5 28°; C7-C8-C9-C10 166°	0.00
2	O1-C2-O3-H16 0°; O1-C2-C4-C5 57°; C7-C8-C9-C10 12°	0.04
3	O1-C2-O3-H16 1°; O1-C2-C4-C5 47°; C7-C8-C9-C10 -3°	0.06
4	O1-C2-O3-H16 0°; O1-C2-C4-C5 57°; C7-C8-C9-C10 152°	0.12
5	O1-C2-O3-H16 -174°; O1-C2-C4-C5 -98°; C7-C8-C9-C10 -165°	2.70

O=C(O)[C@@H]1CCC=C1c1ccc([N+](=O)[O-])cc1:

conformer	shape	ΔE (kcal/mol)
1	O1-C2-O3-H18 -1°; O1-C2-C4-C5 -129°; C7-C8-C9-C10 -171°; C11-C12-N13-O14 178°	0.00
2	O1-C2-O3-H18 0°; O1-C2-C4-C5 61°; C7-C8-C9-C10 152°; C11-C12-N13-O14 0°	0.44
3	O1-C2-O3-H18 -174°; O1-C2-C4-C5 -99°; C7-C8-C9-C10 14°; C11-C12-N13-O14 179°	3.76
4	O1-C2-O3-H18 176°; O1-C2-C4-C5 0°; C7-C8-C9-C10 149°; C11-C12-N13-O14 0°	4.81

O=C(O)CC1=CCC[C@@H]1C1CC1:

conformer	shape	ΔE (kcal/mol)
1	O1-C2-O3-H13 0°; O1-C2-C4-C5 2°; C2-C4-C5-C6 -115°; C8-C9-C10-C11 154°	0.00
2	O1-C2-O3-H13 1°; O1-C2-C4-C5 -82°; C2-C4-C5-C6 -121°; C8-C9-C10-C11 88°	0.72
3	O1-C2-O3-H13 -1°; O1-C2-C4-C5 -23°; C2-C4-C5-C6 110°; C8-C9-C10-C11 156°	0.77
4	O1-C2-O3-H13 0°; O1-C2-C4-C5 140°; C2-C4-C5-C6 116°; C8-C9-C10-C11 156°	1.22
5	O1-C2-O3-H13 1°; O1-C2-C4-C5 31°; C2-C4-C5-C6 3°; C8-C9-C10-C11 83°	2.01

O=C(O)CC1=CCC[C@@H]1C1CCC1:

conformer	shape	ΔE (kcal/mol)
1	O1-C2-O3-H14 1°; O1-C2-C4-C5 7°; C2-C4-C5-C6 -117°; C8-C9-C10-C11 166°	0.00
2	O1-C2-O3-H14 0°; O1-C2-C4-C5 2°; C2-C4-C5-C6 -119°; C8-C9-C10-C11 48°	0.97
3	O1-C2-O3-H14 0°; O1-C2-C4-C5 2°; C2-C4-C5-C6 -117°; C8-C9-C10-C11 61°	1.24
4	O1-C2-O3-H14 1°; O1-C2-C4-C5 -86°; C2-C4-C5-C6 -125°; C8-C9-C10-C11 -50°	1.42
5	O1-C2-O3-H14 -1°; O1-C2-C4-C5 -37°; C2-C4-C5-C6 96°; C8-C9-C10-C11 -47°	1.75

O=C(O)CC1=CCC[C@@H]1[C@H]1CO1:

conformer	shape	ΔE (kcal/mol)
1	O1-C2-O3-H13 179°; O1-C2-C4-C5 101°; C2-C4-C5-C6 -108°; C8-C9-C10-C11 102°; hydrogen bond O3-H···O12 1.80 Å	0.00
2	O1-C2-O3-H13 -1°; O1-C2-C4-C5 11°; C2-C4-C5-C6 -115°; C8-C9-C10-C11 103°	0.38
3	O1-C2-O3-H13 -178°; O1-C2-C4-C5 99°; C2-C4-C5-C6 -130°; C8-C9-C10-C11 104°; hydrogen bond O3-H···O12 1.83 Å	0.69
4	O1-C2-O3-H13 1°; O1-C2-C4-C5 -166°; C2-C4-C5-C6 -116°; C8-C9-C10-C11 101°	1.92
5	O1-C2-O3-H13 0°; O1-C2-C4-C5 -8°; C2-C4-C5-C6 -5°; C8-C9-C10-C11 97°	2.08

O=C(O)CC1=CCC[C@@H]1CCl:

conformer	shape	ΔE (kcal/mol)
1	O1-C2-O3-H12 -1°; O1-C2-C4-C5 -28°; C2-C4-C5-C6 -121°; C8-C9-C10-Cl11 -64°	0.00
2	O1-C2-O3-H12 -3°; O1-C2-C4-C5 97°; C2-C4-C5-C6 99°; C8-C9-C10-Cl11 -60°	1.16
3	O1-C2-O3-H12 0°; O1-C2-C4-C5 -12°; C2-C4-C5-C6 -120°; C8-C9-C10-Cl11 62°	1.32
4	O1-C2-O3-H12 -1°; O1-C2-C4-C5 -6°; C2-C4-C5-C6 107°; C8-C9-C10-Cl11 65°	1.44
5	O1-C2-O3-H12 1°; O1-C2-C4-C5 8°; C2-C4-C5-C6 -11°; C8-C9-C10-Cl11 -64°	2.22